## Calculated isomers (isolated molecules, 298.15 K)

### C11H15F3O (±1 kJ/mol)

isomer	enthalpy above the lowest of these (kJ/mol)
C=C[C@@H](C[C@@H](C=C)C(=C)C)OC(F)(F)F	0
C=C[C@H](C[C@@H](C=C)C(=C)C)OC(F)(F)F	0

### C5H3F6NO3 (±3 kJ/mol)

isomer	enthalpy above the lowest of these (kJ/mol)
O=C(CC(F)(F)F)O/N=C\OC(F)(F)F	101
N#C[C@](O)(COC(F)(F)F)OC(F)(F)F	14
O=C(COC(F)(F)F)/N=C/OC(F)(F)F	0

### C11H13Cl2N (±1 kJ/mol)

isomer	enthalpy above the lowest of these (kJ/mol)
CN(/C=C\CCl)Cc1ccc(Cl)cc1	14
CN(/C=C/CCl)Cc1ccc(Cl)cc1	0

### C16H16N2 (±3 kJ/mol)

isomer	enthalpy above the lowest of these (kJ/mol)
c1ccc(/N=N/[C@H]2CCc3ccccc3C2)cc1	100
C1=C[C@H](c2ccncc2)[C@@H](c2ccncc2)CC1	64
N#Cc1ccc([C@H](CN)Cc2ccccc2)cc1	26
Cc1ccc(C[C@H](C#N)c2ccc(N)cc2)cc1	0